Bond dissociation enthalpies of CN=CNC(C)=O, calculated (isolated molecules, 298.15 K, ±0.4 kcal/mol)

bond	radicals formed	bond dissociation enthalpy (kcal/mol)
N-H	CN=C[N]C(C)=O + [H] (hydrogen atom)	105.2
C-N	[CH]=NC + CC([NH])=O	103.0
C-H	CN=[C]NC(C)=O + [H] (hydrogen atom)	100.1
C-H	[CH2]C(=O)NC=NC + [H] (hydrogen atom)	98.0
C-N	CN=C[NH] + C[C]=O (acetyl radical)	89.8
C-C	CN=CN[C]=O + [CH3] (methyl radical)	89.2
C-H	[CH2]N=CNC(C)=O + [H] (hydrogen atom)	88.3
C-N	[CH3] (methyl radical) + CC(=O)NC=[N]	79.9